**Isomers of C15H19P (calculated, gas phase, 298.15 K, ±3 kJ/mol)**

isomer	enthalpy above the lowest of these (kJ/mol)
CP(C)/C=C/C=C/C=C/Cc1ccccc1	56
Cc1ccc(/C=C/C=C/C=C/P(C)C)cc1	34
CP(C)[C@H]1C=C[C@@H](Cc2ccccc2)C=C1	0